Bonds broken and formed, calculated (isolated molecules, 298.15 K, bond dissociation enthalpies in kJ/mol, from a machine-learned potential, ±2 kJ/mol):

N#Cc1ccc(N)cn1 + Cl (hydrogen chloride) -> Nc1ccc(Cl)nc1 + C#N (hydrogen cyanide): ΔH 49.7 kJ/mol
  broken: C-C in N#Cc1ccc(N)cn1 538.5, Cl-H in Cl (hydrogen chloride) 431.1
  formed: C-Cl in Nc1ccc(Cl)nc1 391.6, C-H in C#N (hydrogen cyanide) 528.3

CC(C)(C)C1CCNC1 + BrBr (bromine) -> CC(C)(C)Br + BrC1CCNC1: ΔH -51.4 kJ/mol
  broken: C-C in CC(C)(C)C1CCNC1 346.6, Br-Br in BrBr (bromine) 192.5
  formed: C-Br in CC(C)(C)Br 297.3, C-Br in BrC1CCNC1 293.2

C=CC=Cc1ccc([N+](=O)[O-])cc1 + CCl (chloromethane) -> C=CC (propene) + O=[N+]([O-])c1ccc(C=CCl)cc1: ΔH 22.2 kJ/mol
  broken: C-C in C=CC=Cc1ccc([N+](=O)[O-])cc1 489.1, C-Cl in CCl (chloromethane) 349.7
  formed: C-C in C=CC (propene) 423.0, C-Cl in O=[N+]([O-])c1ccc(C=CCl)cc1 393.6